Bond dissociation enthalpies, calculated (gas phase, 298.15 K, from a machine-learned potential, ±0.5 kcal/mol):

**CCSCC(=O)OC**

bond	radicals formed	bond dissociation enthalpy (kcal/mol)
C-S	CC[S] + [CH2]C(=O)OC	69.0
C-S	[CH2]C + COC(=O)C[S]	75.0
C-C	[CH3] + [CH2]SCC(=O)OC	83.3
C-O	CCSCC([O])=O + [CH3]	84.4
C-C	[CH2]SCC + CO[C]=O	85.0
C-H	CCS[CH]C(=O)OC + [H]	86.0
C-H	C[CH]SCC(=O)OC + [H]	93.8
C-H	[CH2]OC(=O)CSCC + [H]	99.5
C-O	CCSC[C]=O + C[O]	100.0
C-H	[CH2]CSCC(=O)OC + [H]	101.4

**CON1CCC(Br)C1**

bond	radicals formed	bond dissociation enthalpy (kcal/mol)
N-O	C[O] + BrC1CC[N]C1	51.6
C-O	[CH3] + [O]N1CCC(Br)C1	53.1
C-Br	CON1C[CH]CC1 + [Br]	69.2
C-H	CON1[CH]C(Br)CC1 + [H]	91.2
C-H	CON1[CH]CC(Br)C1 + [H]	94.5
C-H	[CH2]ON1CCC(Br)C1 + [H]	96.5
C-H	CON1C[CH]C(Br)C1 + [H]	96.9
C-H	CON1CC[C](Br)C1 + [H]	97.0